## Bond lengths and angles of CC[C@H]1N[C@@H]1[S@@](C)=O, computed (gas phase, atoms numbered as in the SMILES, hydrogens last)

bond: length (Å)
C1-C2: 1.523
C2-C3: 1.501
C3-N4: 1.474
N4-C5: 1.459
C5-S6: 1.800
S6-C7: 1.795
S6=O8: 1.486
C5-C3: 1.474
C1-H9: 1.088
C1-H10: 1.089
C1-H11: 1.090
C2-H12: 1.092
C2-H13: 1.091
C3-H14: 1.086
N4-H15: 1.019
C5-H16: 1.084
C7-H17: 1.088
C7-H18: 1.087
C7-H19: 1.089

angle: value (degrees)
C1-C2-C3: 111.1
C2-C3-N4: 116.2
C2-C3-C5: 121.9
N4-C3-C5: 59.3
C3-N4-C5: 60.3
N4-C5-S6: 115.1
N4-C5-C3: 60.3
S6-C5-C3: 117.9
C5-S6-C7: 96.1
C5-S6-O8: 105.0
C7-S6-O8: 107.2